## Reaction thermochemistry, computed (isolated molecules, 298.15 K, machine-learned potential, ±4 kJ/mol)

reaction: type | reaction enthalpy (kJ/mol) | ΔG (kJ/mol)
O=C(COc1ccccc1)N=CC1CO1 + O[N+](=O)[O-] -> O=C(COc1ccc([N+](=O)[O-])cc1)N=CC1CO1 + O: nitration of the aromatic ring with nitric acid | -120 | -112
O=C(COc1ccccc1)N=CC1CO1 + ClCl -> O=C(COc1ccc(Cl)cc1)N=CC1CO1 + Cl: chlorination of the aromatic ring | -117 | -115
COC(=O)C1CCC2CCCCCC2C1 + ClCl -> COC(=O)C1CCC2CC(Cl)CCCC2C1 + Cl: chlorination of a saturated carbon | -133 | -129
COC(=O)C1CCC2CCCCCC2C1 + ClCl -> COC(=O)C1CCC2CCCCCC2(Cl)C1 + Cl: chlorination of a saturated carbon | -139 | -133
O=C(C=CCO)c1ccccc1 + C#N -> N#CC(O)(C=CCO)c1ccccc1: addition of hydrogen cyanide to the carbonyl group | -24 | 23
O=C(C=CCO)c1ccccc1 + C -> CC=CCO + O=Cc1ccccc1: exchange of groups with methane | 34 | 24
COCNc1cccc(Cc2ccccc2)c1 + C -> COCNc1cccc(C)c1 + Cc1ccccc1: exchange of groups with methane | 12 | -7
COCNc1cccc(Cc2ccccc2)c1 + ClCl -> ClCOCNc1cccc(Cc2ccccc2)c1 + Cl: chlorination of a saturated carbon | -140 | -136